**Enthalpies of homolysis, calculated (isolated molecules, 298.15 K, from a machine-learned potential, ±2 kJ/mol)**

OC1CCC(F)CC1

bond  radicals formed                         enthalpy of homolysis (kJ/mol)
C-H   O[C]1CCC(F)CC1 + [H] (hydrogen atom)    395
C-O   [OH] (hydroxyl radical) + FC1CC[CH]CC1  402
C-H   OC1CC[C](F)CC1 + [H] (hydrogen atom)    413
C-H   OC1[CH]CC(F)CC1 + [H] (hydrogen atom)   419
C-H   OC1C[CH]C(F)CC1 + [H] (hydrogen atom)   420
O-H   [O]C1CCC(F)CC1 + [H] (hydrogen atom)    443
C-F   OC1CC[CH]CC1 + [F] (fluorine atom)      484

OC1CCC(c2ccccc2)CC1

bond  radicals formed                                  enthalpy of homolysis (kJ/mol)
C-H   OC1CC[C](c2ccccc2)CC1 + [H] (hydrogen atom)      372
C-H   O[C]1CCC(c2ccccc2)CC1 + [H] (hydrogen atom)      394
C-O   [OH] (hydroxyl radical) + [CH]1CCC(c2ccccc2)CC1  402
C-H   OC1C[CH]C(c2ccccc2)CC1 + [H] (hydrogen atom)     414
C-H   OC1[CH]CC(c2ccccc2)CC1 + [H] (hydrogen atom)     417
C-C   OC1CC[CH]CC1 + [c]1ccccc1 (phenyl radical)       427
O-H   [O]C1CCC(c2ccccc2)CC1 + [H] (hydrogen atom)      442
C-H   OC1CCC(c2c[c]ccc2)CC1 + [H] (hydrogen atom)      470
C-H   OC1CCC(c2[c]cccc2)CC1 + [H] (hydrogen atom)      470
C-H   OC1CCC(c2cc[c]cc2)CC1 + [H] (hydrogen atom)      472